# Calculated conformers (isolated molecules, atoms numbered as in the SMILES, hydrogens last, machine-learned potential, ±0.004 eV)

## C=CC[SiH2]Cc1ccccc1

conformer: shape, ΔE (eV)
- 1: C1-C2-C3-Si4 114°; C2-C3-Si4-C5 -66°; C3-Si4-C5-C6 -59°; Si4-C5-C6-C7 -77°, 0.000
- 2: C1-C2-C3-Si4 105°; C2-C3-Si4-C5 60°; C3-Si4-C5-C6 58°; Si4-C5-C6-C7 79°, 0.025
- 3: C1-C2-C3-Si4 -106°; C2-C3-Si4-C5 -175°; C3-Si4-C5-C6 -59°; Si4-C5-C6-C7 -84°, 0.037
- 4: C1-C2-C3-Si4 107°; C2-C3-Si4-C5 178°; C3-Si4-C5-C6 -54°; Si4-C5-C6-C7 93°, 0.037
- 5: C1-C2-C3-Si4 -106°; C2-C3-Si4-C5 62°; C3-Si4-C5-C6 180°; Si4-C5-C6-C7 88°, 0.041

## C=C/C=C(/OC)C(=O)Br

- 1: C1-C2-C3-C4 179°; C3-C4-O5-C6 -1°; C3-C4-C7-O8 0°, 0.000
- 2: C1-C2-C3-C4 -179°; C3-C4-O5-C6 -110°; C3-C4-C7-O8 24°, 0.075
- 3: C1-C2-C3-C4 47°; C3-C4-O5-C6 5°; C3-C4-C7-O8 57°, 0.215
- 4: C1-C2-C3-C4 -45°; C3-C4-O5-C6 130°; C3-C4-C7-O8 -56°, 0.281

## NC(=O)c1cc(C(=O)Nc2nnno2)c2ccccc2c1

- 1: H22-N1-C2-O3 160°; N1-C2-C4-C5 162°; C5-C6-C7-O8 -139°; C6-C7-N9-C10 -178°; C7-N9-C10-N11 -172°, 0.000
- 2: H22-N1-C2-O3 8°; N1-C2-C4-C5 164°; C5-C6-C7-O8 140°; C6-C7-N9-C10 177°; C7-N9-C10-N11 173°, 0.012
- 3: H22-N1-C2-O3 162°; N1-C2-C4-C5 -17°; C5-C6-C7-O8 42°; C6-C7-N9-C10 179°; C7-N9-C10-N11 -174°, 0.051
- 4: H22-N1-C2-O3 9°; N1-C2-C4-C5 161°; C5-C6-C7-O8 128°; C6-C7-N9-C10 -28°; C7-N9-C10-N11 -175°, 0.070
- 5: H22-N1-C2-O3 9°; N1-C2-C4-C5 -18°; C5-C6-C7-O8 53°; C6-C7-N9-C10 16°; C7-N9-C10-N11 -172°, 0.079

## CS/C=N/C(=O)Cc1ccc(Cl)cc1

- 1: C1-S2-C3-N4 0°; C3-N4-C5-O6 31°; N4-C5-C7-C8 62°; C5-C7-C8-C9 81°, 0.000
- 2: C1-S2-C3-N4 2°; C3-N4-C5-O6 39°; N4-C5-C7-C8 68°; C5-C7-C8-C9 -94°, 0.001
- 3: C1-S2-C3-N4 -2°; C3-N4-C5-O6 -26°; N4-C5-C7-C8 73°; C5-C7-C8-C9 78°, 0.013
- 4: C1-S2-C3-N4 1°; C3-N4-C5-O6 5°; N4-C5-C7-C8 -74°; C5-C7-C8-C9 97°, 0.018
- 5: C1-S2-C3-N4 -2°; C3-N4-C5-O6 -31°; N4-C5-C7-C8 -174°; C5-C7-C8-C9 -66°, 0.031

## CS/C=N\C(=O)Cc1ccc(Cl)cc1

- 1: C1-S2-C3-N4 -165°; C3-N4-C5-O6 -72°; N4-C5-C7-C8 -70°; C5-C7-C8-C9 91°, 0.000
- 2: C1-S2-C3-N4 164°; C3-N4-C5-O6 67°; N4-C5-C7-C8 66°; C5-C7-C8-C9 -96°, 0.002

## C=C/C=C(\C(=C)C)C(=O)C(=O)O

- 1: C1-C2-C3-C4 180°; C3-C4-C5-C6 -69°; C3-C4-C8-O9 178°; C4-C8-C10-O11 -2°; C8-C10-O12-H22 1°; hydrogen bond O12-H···O9 1.89 Å, 0.000
- 2: C1-C2-C3-C4 -178°; C3-C4-C5-C6 -96°; C3-C4-C8-O9 18°; C4-C8-C10-O11 9°; C8-C10-O12-H22 -2°; hydrogen bond O12-H···O9 1.96 Å, 0.078
- 3: C1-C2-C3-C4 -179°; C3-C4-C5-C6 64°; C3-C4-C8-O9 -176°; C4-C8-C10-O11 63°; C8-C10-O12-H22 -175°, 0.125
- 4: C1-C2-C3-C4 -178°; C3-C4-C5-C6 65°; C3-C4-C8-O9 -178°; C4-C8-C10-O11 -66°; C8-C10-O12-H22 176°, 0.128
- 5: C1-C2-C3-C4 -178°; C3-C4-C5-C6 -104°; C3-C4-C8-O9 9°; C4-C8-C10-O11 58°; C8-C10-O12-H22 -177°, 0.149